Computed proton affinities (gas phase, 298.15 K, ±0.5 kcal/mol)

C#CCB(O)O:

ion formed: atom; proton affinity (kcal/mol)
C#CCB(O)[OH2+]: O; 181.7

C#CCC#CCC(C)=O:

C#CCC#CCC(C)=[OH+]: O; 202.5

C#CCC#CCN(C)C:

C#CCC#CC[NH+](C)C: N; 227.9

C#CCC#CCOC:

C#CCC#CC[OH+]C: O; 193.2

C#CCC#CCSC:

C#CCC#CC[SH+]C: S; 201.4